## Bonds broken and formed (computed, gas phase, 298.15 K, bond dissociation enthalpies in kcal/mol, ±0.5 kcal/mol)

OCCN1CCCC1 + S → OCS + CN1CCCC1: ΔH 6.4 kcal/mol
  broken: C-C in OCCN1CCCC1 81.2, S-H in S 90.9
  formed: C-S in OCS 72.8, C-H in CN1CCCC1 92.9